Geometry and vibrations of C#CC[Si@@](C)(CN)[C@@H]1CN[C@@H]2CCO[C@H](C#C)[C@@]2(Cl)C1, C15H23ClN2OSi (calculated, isolated molecules, Å, at the energy minimum)

Harmonic vibrations (cm^-1): 13, 34, 50, 62, 77, 92, 97, 113, 130, 143, 153, 161, 172, 188, 200, 205, 216, 248, 255, 273, 306, 318, 337, 348, 355, 369, 391, 423, 432, 456, 511, 519, 556, 576, 609, 617, 636, 645, 653, 678, 684, 688, 691, 736, 758, 787, 793, 821, 845, 860, 895, 905, 920, 930, 953, 964, 986, 1005, 1047, 1062, 1072, 1086, 1096, 1111, 1133, 1151, 1153, 1171, 1180, 1186, 1194, 1225, 1242, 1244, 1280, 1281, 1289, 1318, 1324, 1332, 1343, 1358, 1370, 1374, 1382, 1396, 1406, 1412, 1448, 1463, 1469, 1477, 1480, 1483, 1501, 1508, 1521, 1667, 2162, 2185, 2945, 2977, 2983, 2991, 2993, 3004, 3029, 3032, 3034, 3047, 3049, 3055, 3081, 3101, 3102, 3111, 3118, 3123, 3462, 3462, 3492, 3522, 3574
Zero-point energy: 937.3 kJ/mol
Entropy at 298.15 K (vibrations below 60 cm^-1 counted as 60): 654.1 J/(mol K)
Rotational constants (GHz): 0.473, 0.197, 0.175

43
C#CC[Si@@](C)(CN)[C@@H]1CN[C@@H]2CCO[C@H](C#C)[C@@]2(Cl)C1 C15H23ClN2OSi
C 1.42 -0.13 -2.04
H -3.55 -1.55 1.88
H -3.00 0.37 3.44
H 3.86 1.10 3.28
N 0.35 -1.05 -2.40
C 0.50 0.33 0.25
H -1.66 -1.36 -1.89
H -2.41 2.40 1.42
H 0.48 -0.20 1.20
N -3.25 1.18 2.89
H 1.08 0.89 -2.27
C 1.74 -0.11 -0.54
C 2.92 0.85 -0.32
C 3.76 0.57 -2.47
O 4.05 0.50 -1.08
H -3.30 1.95 3.55
H 3.48 1.59 -2.73
C 2.66 -0.40 -2.87
H -0.52 -2.01 -0.70
H -3.77 1.35 -1.07
C -0.71 -1.17 -1.38
C -2.57 -1.55 1.40
H 0.76 -1.96 -2.55
H 2.43 -0.29 -3.93
C -2.21 1.43 1.88
Si -2.35 0.12 0.54
H -4.74 0.50 0.13
H 2.56 1.84 -0.63
H -2.58 -2.35 0.65
H 3.00 -1.42 -2.70
H -0.94 0.94 -1.25
H 4.70 0.33 -2.98
C 3.31 0.93 1.09
C 3.59 1.03 2.26
C -3.86 0.42 -0.50
H 0.60 1.39 0.48
H -4.03 -0.39 -1.22
C -1.53 -1.81 2.38
H -1.20 1.48 2.29
H 0.14 -2.11 3.90
C -0.64 -1.95 3.19
C -0.81 0.11 -0.54
Cl 2.23 -1.76 -0.03